**Calculated bond dissociation enthalpy by substituent (isolated molecules, 298.15 K, ±2 kJ/mol)**

substituent: molecule, product, bond dissociation enthalpy (kJ/mol)
carboxy: CC(CC(=O)O)[N+](=O)[O-], CC([CH]C(=O)O)[N+](=O)[O-] + [H], 404.6
trifluoromethyl: CC(CC(F)(F)F)[N+](=O)[O-], CC([CH]C(F)(F)F)[N+](=O)[O-] + [H], 433.0
hydroxy: CC(CO)[N+](=O)[O-], CC([CH]O)[N+](=O)[O-] + [H], 397.1
nitro: CC(C[N+](=O)[O-])[N+](=O)[O-], CC([CH][N+](=O)[O-])[N+](=O)[O-] + [H], 412.3
methoxycarbonyl: COC(=O)CC(C)[N+](=O)[O-], COC(=O)[CH]C(C)[N+](=O)[O-] + [H], 404.8
methylsulfonyl: CC(CS(C)(=O)=O)[N+](=O)[O-], CC([CH]S(C)(=O)=O)[N+](=O)[O-] + [H], 423.4
cyano: CC(CC#N)[N+](=O)[O-], CC([CH]C#N)[N+](=O)[O-] + [H], 396.3
methylthio: CSCC(C)[N+](=O)[O-], CS[CH]C(C)[N+](=O)[O-] + [H], 385.0
fluoro: CC(CF)[N+](=O)[O-], CC([CH]F)[N+](=O)[O-] + [H], 418.2
acetamido: CC(=O)NCC(C)[N+](=O)[O-], CC(=O)N[CH]C(C)[N+](=O)[O-] + [H], 391.1
carbamoyl: CC(CC(N)=O)[N+](=O)[O-], CC([CH]C(N)=O)[N+](=O)[O-] + [H], 404.2
phenyl: CC(Cc1ccccc1)[N+](=O)[O-], CC([CH]c1ccccc1)[N+](=O)[O-] + [H], 374.5
methyl: CCC(C)[N+](=O)[O-], C[CH]C(C)[N+](=O)[O-] + [H], 415.8
acetoxy: CC(=O)OCC(C)[N+](=O)[O-], CC(=O)O[CH]C(C)[N+](=O)[O-] + [H], 412.7
cyclopropyl: CC(CC1CC1)[N+](=O)[O-], CC([CH]C1CC1)[N+](=O)[O-] + [H], 407.5
ethyl: CCCC(C)[N+](=O)[O-], CC[CH]C(C)[N+](=O)[O-] + [H], 418.4
H: CC(C)[N+](=O)[O-], [CH2]C(C)[N+](=O)[O-] + [H], 431.5
methoxy: COCC(C)[N+](=O)[O-], CO[CH]C(C)[N+](=O)[O-] + [H], 394.4
dimethylamino: CC(CN(C)C)[N+](=O)[O-], CC([CH]N(C)C)[N+](=O)[O-] + [H], 375.9
amino: CC(CN)[N+](=O)[O-], CC([CH]N)[N+](=O)[O-] + [H], 377.0

methoxycarbonyl: COC(=O)CC(O)CNC(C)=O, COC(=O)CC(O)[CH]NC(C)=O + [H], 393.9
isopropyl: CC(=O)NCC(O)CC(C)C, CC(=O)N[CH]C(O)CC(C)C + [H], 393.5
azido: CC(=O)NCC(O)CN=[N+]=[N-], CC(=O)N[CH]C(O)CN=[N+]=[N-] + [H], 396.0
acetoxy: CC(=O)NCC(O)COC(C)=O, CC(=O)N[CH]C(O)COC(C)=O + [H], 391.6
formyl: CC(=O)NCC(O)CC=O, CC(=O)N[CH]C(O)CC=O + [H], 396.4
carboxy: CC(=O)NCC(O)CC(=O)O, CC(=O)N[CH]C(O)CC(=O)O + [H], 407.8
benzyl: CC(=O)NCC(O)CCc1ccccc1, CC(=O)N[CH]C(O)CCc1ccccc1 + [H], 407.5
chloro: CC(=O)NCC(O)CCl, CC(=O)N[CH]C(O)CCl + [H], 398.8
vinyl: C=CCC(O)CNC(C)=O, C=CCC(O)[CH]NC(C)=O + [H], 393.2
methoxy: COCC(O)CNC(C)=O, COCC(O)[CH]NC(C)=O + [H], 393.4
aminomethyl: CC(=O)NCC(O)CCN, CC(=O)N[CH]C(O)CCN + [H], 389.3
acetamido: CC(=O)NCC(O)CNC(C)=O, CC(=O)N[CH]C(O)CNC(C)=O + [H], 396.6
fluoro: CC(=O)NCC(O)CF, CC(=O)N[CH]C(O)CF + [H], 396.5
methyl: CCC(O)CNC(C)=O, CCC(O)[CH]NC(C)=O + [H], 394.6
methylsulfonyl: CC(=O)NCC(O)CS(C)(=O)=O, CC(=O)N[CH]C(O)CS(C)(=O)=O + [H], 402.6
ethynyl: C#CCC(O)CNC(C)=O, C#CCC(O)[CH]NC(C)=O + [H], 395.5
trifluoromethyl: CC(=O)NCC(O)CC(F)(F)F, CC(=O)N[CH]C(O)CC(F)(F)F + [H], 406.4
ethyl: CCCC(O)CNC(C)=O, CCCC(O)[CH]NC(C)=O + [H], 394.1
methylthio: CSCC(O)CNC(C)=O, CSCC(O)[CH]NC(C)=O + [H], 390.5
tert-butyl: CC(=O)NCC(O)CC(C)(C)C, CC(=O)N[CH]C(O)CC(C)(C)C + [H], 392.3

vinyl: C=CCC(C)(C)C(C)=O, [CH2]C(C)(CC=C)C(C)=O + [H], 423.7
hydroxymethyl: CC(=O)C(C)(C)CCO, [CH2]C(C)(CCO)C(C)=O + [H], 425.4
ethynyl: C#CCC(C)(C)C(C)=O, C#CCC([CH2])(C)C(C)=O + [H], 426.6
mercapto: CC(=O)C(C)(C)CS, [CH2]C(C)(CS)C(C)=O + [H], 424.5
fluoro: CC(=O)C(C)(C)CF, [CH2]C(C)(CF)C(C)=O + [H], 425.0
amino: CC(=O)C(C)(C)CN, [CH2]C(C)(CN)C(C)=O + [H], 423.5
cyano: CC(=O)C(C)(C)CC#N, [CH2]C(C)(CC#N)C(C)=O + [H], 426.1
tert-butyl: CC(=O)C(C)(C)CC(C)(C)C, [CH2]C(C)(CC(C)(C)C)C(C)=O + [H], 422.6
H: CC(=O)C(C)(C)C, [CH2]C(C)(C)C(C)=O + [H], 424.6
acetyl: CC(=O)CC(C)(C)C(C)=O, [CH2]C(C)(CC(C)=O)C(C)=O + [H], 423.9
nitro: CC(=O)C(C)(C)C[N+](=O)[O-], [CH2]C(C)(C[N+](=O)[O-])C(C)=O + [H], 425.2
isopropyl: CC(=O)C(C)(C)CC(C)C, [CH2]C(C)(CC(C)C)C(C)=O + [H], 423.4
methylsulfonyl: CC(=O)C(C)(C)CS(C)(=O)=O, [CH2]C(C)(CS(C)(=O)=O)C(C)=O + [H], 425.6
methylthio: CSCC(C)(C)C(C)=O, [CH2]C(C)(CSC)C(C)=O + [H], 424.9
hydroxy: CC(=O)C(C)(C)CO, [CH2]C(C)(CO)C(C)=O + [H], 422.5
methoxycarbonyl: COC(=O)CC(C)(C)C(C)=O, [CH2]C(C)(CC(=O)OC)C(C)=O + [H], 424.4
acetoxy: CC(=O)OCC(C)(C)C(C)=O, [CH2]C(C)(COC(C)=O)C(C)=O + [H], 424.9
methoxy: COCC(C)(C)C(C)=O, [CH2]C(C)(COC)C(C)=O + [H], 423.4
dimethylamino: CC(=O)C(C)(C)CN(C)C, [CH2]C(C)(CN(C)C)C(C)=O + [H], 423.9
bromo: CC(=O)C(C)(C)CBr, [CH2]C(C)(CBr)C(C)=O + [H], 424.7